# Calculated enthalpies of isomers of C9H12O (isolated molecules, 298.15 K, from a machine-learned potential, ±0.2 kcal/mol)

isomer: relative enthalpy (kcal/mol)
- C=C(C)/C=C(/O)CC#CC: 2.7
- C=C(C)/C=C(\O)CC#CC: 0.0